## Conformers (calculated, isolated molecules, atoms numbered as in the SMILES, hydrogens last, from a machine-learned potential, ±0.4 kJ/mol)

### C[C@@H]1SC[C@H]2C[C@@H](C(F)(F)F)C[C@@H](NN)[C@@H]21

| conformer | shape | relative energy (kJ/mol) |
| --- | --- | --- |
| 1 | C6-C7-C8-F9 -58°; C12-C13-N14-N15 -74°; C13-N14-N15-H31 88°; C4 on C5 equatorial; C8 on C7 equatorial; N14 on C13 equatorial; C2 on C16 equatorial | 0.0 |
| 2 | C6-C7-C8-F9 -177°; C12-C13-N14-N15 -71°; C13-N14-N15-H31 -89°; C4 on C5 equatorial; C8 on C7 equatorial; N14 on C13 equatorial; C2 on C16 equatorial | 1.0 |
| 3 | C6-C7-C8-F9 -178°; C12-C13-N14-N15 60°; C13-N14-N15-H31 86°; C4 on C5 equatorial; C8 on C7 equatorial; N14 on C13 equatorial; C2 on C16 equatorial | 3.8 |
| 4 | C6-C7-C8-F9 62°; C12-C13-N14-N15 -161°; C13-N14-N15-H31 89°; C4 on C5 equatorial; C8 on C7 equatorial; N14 on C13 equatorial; C2 on C16 equatorial | 7.4 |

### C[C@@H]1SC[C@H]2C[C@@H](C(F)(F)F)C[C@H](NN)[C@@H]21

| conformer | shape | relative energy (kJ/mol) |
| --- | --- | --- |
| 1 | C6-C7-C8-F9 -177°; C12-C13-N14-N15 70°; C13-N14-N15-H31 87°; C4 on C5 equatorial; C8 on C7 equatorial; N14 on C13 axial; C2 on C16 equatorial | 0.0 |
| 2 | C6-C7-C8-F9 63°; C12-C13-N14-N15 59°; C13-N14-N15-H31 152°; C4 on C5 equatorial; C8 on C7 equatorial; N14 on C13 axial; C2 on C16 equatorial | 6.9 |
| 3 | C6-C7-C8-F9 -58°; C12-C13-N14-N15 -74°; C13-N14-N15-H31 147°; C4 on C5 equatorial; C8 on C7 equatorial; N14 on C13 axial; C2 on C16 equatorial | 14.1 |

### N[C@@H]1[C@@H]2CCCC[C@@H]2CS[C@@H]1/C=C/c1c[nH]cn1

| conformer | shape | relative energy (kJ/mol) |
| --- | --- | --- |
| 1 | H19-N1-C2-C3 68°; S10-C11-C12-C13 11°; C12-C13-C14-C15 180°; N1 on C2 equatorial; C4 on C3 axial; C7 on C8 equatorial; C12 on C11 axial; C2 on C3 equatorial; C9 on C8 axial | 0.0 |
| 2 | H19-N1-C2-C3 78°; S10-C11-C12-C13 133°; C12-C13-C14-C15 176°; N1 on C2 equatorial; C4 on C3 axial; C7 on C8 equatorial; C12 on C11 axial; C2 on C3 equatorial; C9 on C8 axial | 0.7 |
| 3 | H19-N1-C2-C3 78°; S10-C11-C12-C13 135°; C12-C13-C14-C15 6°; N1 on C2 equatorial; C4 on C3 axial; C7 on C8 equatorial; C12 on C11 axial; C2 on C3 equatorial; C9 on C8 axial | 6.4 |
| 4 | H19-N1-C2-C3 -163°; S10-C11-C12-C13 132°; C12-C13-C14-C15 2°; N1 on C2 equatorial; C4 on C3 axial; C7 on C8 equatorial; C12 on C11 axial; C2 on C3 equatorial; C9 on C8 axial | 6.5 |
| 5 | H19-N1-C2-C3 -167°; S10-C11-C12-C13 14°; C12-C13-C14-C15 -10°; N1 on C2 equatorial; C4 on C3 axial; C7 on C8 equatorial; C12 on C11 axial; C2 on C3 equatorial; C9 on C8 axial | 6.6 |

### N[C@@H]1[C@@H]2CCCC[C@@H]2CS[C@H]1/C=C\c1c[nH]cn1

| conformer | shape | relative energy (kJ/mol) |
| --- | --- | --- |
| 1 | H19-N1-C2-C3 -164°; S10-C11-C12-C13 -151°; C12-C13-C14-C15 174° | 0.0 |
| 2 | H19-N1-C2-C3 70°; S10-C11-C12-C13 -155°; C12-C13-C14-C15 175° | 0.8 |
| 3 | H19-N1-C2-C3 -164°; S10-C11-C12-C13 -129°; C12-C13-C14-C15 165° | 2.1 |
| 4 | H19-N1-C2-C3 78°; S10-C11-C12-C13 -128°; C12-C13-C14-C15 170° | 2.2 |
| 5 | H19-N1-C2-C3 -174°; S10-C11-C12-C13 -97°; C12-C13-C14-C15 30° | 8.2 |

### N[C@@H]1[C@@H]2CCCC[C@H]2CS[C@@H]1/C=C/c1c[nH]cn1

| conformer | shape | relative energy (kJ/mol) |
| --- | --- | --- |
| 1 | H19-N1-C2-C3 79°; S10-C11-C12-C13 -13°; C12-C13-C14-C15 -179° | 0.0 |
| 2 | H19-N1-C2-C3 176°; S10-C11-C12-C13 -11°; C12-C13-C14-C15 -177° | 1.7 |
| 3 | H19-N1-C2-C3 70°; S10-C11-C12-C13 121°; C12-C13-C14-C15 177° | 4.3 |
| 4 | H19-N1-C2-C3 -52°; S10-C11-C12-C13 112°; C12-C13-C14-C15 -178° | 6.4 |
| 5 | H19-N1-C2-C3 -41°; S10-C11-C12-C13 -121°; C12-C13-C14-C15 -180° | 8.1 |

### NNc1oc(Cl)nc1[N+](=O)[O-]

| conformer | shape | relative energy (kJ/mol) |
| --- | --- | --- |
| 1 | H12-N1-N2-C3 75°; N1-N2-C3-O4 -19°; N7-C8-N9-O10 0°; hydrogen bond N2-H···O11 2.19 Å | 0.0 |
| 2 | H12-N1-N2-C3 136°; N1-N2-C3-O4 -23°; N7-C8-N9-O10 1°; hydrogen bond N2-H···O11 2.11 Å | 3.0 |
| 3 | H12-N1-N2-C3 41°; N1-N2-C3-O4 -141°; N7-C8-N9-O10 12°; hydrogen bond N1-H···O11 2.15 Å | 13.2 |